## Conformers, computed (isolated molecules, atoms numbered as in the SMILES, hydrogens last, ±0.1 kcal/mol)

### COc1nc2ncncc2nc1[C@](O)(C(=O)O)[C@@H]1C[C@@H]1S

conformer,shape,ΔE (kcal/mol)
1,C1-O2-C3-N4 -3°; N11-C12-C13-O14 -115°; C12-C13-O14-H27 155°; C12-C13-C15-O16 -60°; C13-C15-O17-H28 -12°; hydrogen bond O17-H···O14 1.97 Å,0.00
2,C1-O2-C3-N4 -6°; N11-C12-C13-O14 -124°; C12-C13-O14-H27 -57°; C12-C13-C15-O16 -21°; C13-C15-O17-H28 7°,0.94
3,C1-O2-C3-N4 -1°; N11-C12-C13-O14 -112°; C12-C13-O14-H27 180°; C12-C13-C15-O16 -44°; C13-C15-O17-H28 176°,1.16
4,C1-O2-C3-N4 3°; N11-C12-C13-O14 -9°; C12-C13-O14-H27 1°; C12-C13-C15-O16 44°; C13-C15-O17-H28 -176°; hydrogen bond O14-H···N11 1.93 Å,2.23

### CC(=O)c1nccc(-c2ccc(F)cc2)n1

conformer,shape,ΔE (kcal/mol)
1,C1-C2-C4-N5 4°; C7-C8-C9-C10 164°,0.00
2,C1-C2-C4-N5 -177°; C7-C8-C9-C10 22°,0.73

### CP(C)c1nnc(Oc2cnccn2)cc1C(=O)NN

conformer,shape,ΔE (kcal/mol)
1,C1-P2-C4-N5 7°; N6-C7-O8-C9 25°; C7-O8-C9-C10 -126°; C15-C16-C17-O18 -33°; C16-C17-N19-N20 173°,0.00
2,C1-P2-C4-N5 -8°; N6-C7-O8-C9 27°; C7-O8-C9-C10 -125°; C15-C16-C17-O18 32°; C16-C17-N19-N20 -174°,0.03
3,C1-P2-C4-N5 7°; N6-C7-O8-C9 -44°; C7-O8-C9-C10 146°; C15-C16-C17-O18 -32°; C16-C17-N19-N20 173°,0.05
4,C1-P2-C4-N5 7°; N6-C7-O8-C9 108°; C7-O8-C9-C10 179°; C15-C16-C17-O18 -33°; C16-C17-N19-N20 174°,0.41
5,C1-P2-C4-N5 94°; N6-C7-O8-C9 42°; C7-O8-C9-C10 -140°; C15-C16-C17-O18 -124°; C16-C17-N19-N20 173°,0.80

### C[C@H](CCc1ccccc1)C(C)(C)C

conformer,shape,ΔE (kcal/mol)
1,C1-C2-C3-C4 77°; C2-C3-C4-C5 64°; C3-C4-C5-C6 -112°; C1-C2-C11-C12 -166°,0.00
2,C1-C2-C3-C4 76°; C2-C3-C4-C5 -178°; C3-C4-C5-C6 92°; C1-C2-C11-C12 73°,0.39
3,C1-C2-C3-C4 56°; C2-C3-C4-C5 173°; C3-C4-C5-C6 87°; C1-C2-C11-C12 177°,0.64
4,C1-C2-C3-C4 132°; C2-C3-C4-C5 -61°; C3-C4-C5-C6 -68°; C1-C2-C11-C12 178°,1.72
5,C1-C2-C3-C4 58°; C2-C3-C4-C5 170°; C3-C4-C5-C6 17°; C1-C2-C11-C12 61°,1.87

### COCCC(=O)COc1ccccc1

conformer,shape,ΔE (kcal/mol)
1,C1-O2-C3-C4 -177°; O2-C3-C4-C5 62°; C3-C4-C5-O6 72°; C4-C5-C7-O8 178°; C5-C7-O8-C9 -76°,0.00
2,C1-O2-C3-C4 -178°; O2-C3-C4-C5 61°; C3-C4-C5-O6 65°; C4-C5-C7-O8 -33°; C5-C7-O8-C9 -68°,0.09
3,C1-O2-C3-C4 179°; O2-C3-C4-C5 -54°; C3-C4-C5-O6 129°; C4-C5-C7-O8 -35°; C5-C7-O8-C9 -69°,0.09
4,C1-O2-C3-C4 180°; O2-C3-C4-C5 -180°; C3-C4-C5-O6 0°; C4-C5-C7-O8 -26°; C5-C7-O8-C9 -72°,0.21
5,C1-O2-C3-C4 -68°; O2-C3-C4-C5 -45°; C3-C4-C5-O6 120°; C4-C5-C7-O8 -32°; C5-C7-O8-C9 -71°,0.26

### CC(=O)CC=C=CCCO

conformer,shape,ΔE (kcal/mol)
1,C1-C2-C4-C5 -91°; C2-C4-C5-C6 -36°; C6-C7-C8-C9 89°; C7-C8-C9-O10 -69°; C8-C9-O10-H22 80°; hydrogen bond O10-H···O3 1.94 Å,0.00
2,C1-C2-C4-C5 -98°; C2-C4-C5-C6 -13°; C6-C7-C8-C9 16°; C7-C8-C9-O10 75°; C8-C9-O10-H22 -67°; hydrogen bond O10-H···O3 1.98 Å,0.50
3,C1-C2-C4-C5 171°; C2-C4-C5-C6 -130°; C6-C7-C8-C9 -108°; C7-C8-C9-O10 65°; C8-C9-O10-H22 -51°,2.09
4,C1-C2-C4-C5 -171°; C2-C4-C5-C6 127°; C6-C7-C8-C9 -110°; C7-C8-C9-O10 -175°; C8-C9-O10-H22 -65°,3.25